## Enthalpies of isomers (computed, gas phase, 298.15 K, ±1 kJ/mol)

### C11H12BrCl

isomer	relative enthalpy (kJ/mol)
Clc1ccc([C@H]2CC[C@H](Br)C2)cc1	0.4
Clc1ccc([C@H]2CC[C@@H](Br)C2)cc1	0.0

### C12H18O3S2

isomer	relative enthalpy (kJ/mol)
O=C(O[C@H]1C[C@H]2CSCC[C@@H]21)[C@@H]1CCSCO1	11.7
O=C(O[C@H]1C[C@@H]2CSCC[C@H]21)[C@H]1CCSCO1	18.8
O=C(O[C@H]1C[C@H]2CSCC[C@H]21)[C@H]1CCSCO1	0.0
O=C(O[C@H]1C[C@@H]2CSCC[C@H]21)[C@@H]1CCSCO1	18.5

### C5H7N5O

isomer	relative enthalpy (kJ/mol)
O/N=C\[C@H]1Cc2[nH]nnc2N1	0.8
O/N=C/[C@H]1Cc2[nH]nnc2N1	0.0